Computed positions (Å) and forces (meV/Å, ±9), distorted molecules. Atoms in the order of the SMILES, hydrogens last

**CC#C/C=C/C=C\C=C\CO**

Energy above the relaxed shape: 3473 meV

{"atoms": ["C", "C", "C", "C", "C", "C", "C", "C", "C", "C", "O", "H", "H", "H", "H", "H", "H", "H", "H", "H", "H", "H", "H"],
 "positions": [[4.24, 0.085, -3.311], [3.699, 0.146, -2.043], [2.981, 0.083, -0.948], [2.522, 0.122, 0.405], [1.118, 0.013, 0.497], [0.546, -0.018, 2.053], [-0.767, -0.005, 2.114], [-1.887, -0.062, 1.113], [-3.179, -0.177, 1.462], [-4.206, -0.252, 0.514], [-3.867, -0.014, -0.868], [4.41, 1.062, -3.651], [5.121, -0.559, -3.299], [3.603, -0.491, -4.163], [3.105, 0.14, 1.196], [0.578, -0.019, -0.438], [1.313, 0.005, 2.681], [-0.979, -0.033, 3.19], [-1.492, -0.186, 0.169], [-3.471, -0.203, 2.649], [-4.764, -1.164, 0.459], [-5.07, 0.472, 0.841], [-3.605, 0.946, -0.737]],
 "forces": [[-309.0, -2932.0, -3895.0], [-5536.0, -683.0, 8180.0], [4813.0, 636.0, -4933.0], [-6287.0, -676.0, -5092.0], [3073.0, 304.0, 4128.0], [-1133.0, 157.0, -9805.0], [-1941.0, -230.0, 2979.0], [1615.0, -262.0, 3285.0], [2351.0, 27.0, 4204.0], [-4818.0, 862.0, -1979.0], [699.0, 2480.0, 1811.0], [718.0, 1201.0, -873.0], [434.0, 529.0, -56.0], [845.0, 1451.0, 2107.0], [2886.0, 155.0, 3552.0], [-449.0, -51.0, 322.0], [2386.0, 42.0, 3189.0], [-1276.0, 118.0, -234.0], [-85.0, 95.0, -2259.0], [705.0, 158.0, -3181.0], [31.0, -1000.0, 427.0], [1410.0, -811.0, -597.0], [-134.0, -1570.0, -1281.0]]}

Bond to hydrogen, length, relaxed length, force on H away from its neighbour:
C1–H12 1.048 1.090 1519
C1–H13 1.091 1.088 38
C1–H14 1.210 1.089 -2620
C4–H15 0.983 1.084 4574
C5–H16 1.080 1.082 -53
C6–H17 0.992 1.083 3866
C7–H18 1.097 1.084 14
C8–H19 1.031 1.083 2025
C9–H20 1.223 1.086 -3260
C10–H21 1.071 1.091 814
C10–H22 1.174 1.096 -1705
O11–H23 1.004 0.960 -1704

**OB(O)/C=C\[C@@H]1C[C@@H]1c1ccncc1**

Energy above the relaxed shape: 8106 meV

{"atoms": ["O", "B", "O", "C", "C", "C", "C", "C", "C", "C", "C", "N", "C", "C", "H", "H", "H", "H", "H", "H", "H", "H", "H", "H", "H", "H"],
 "positions": [[-2.437, 3.656, 1.795], [-1.917, 2.85, 1.089], [-0.684, 3.498, 0.439], [-1.854, 1.422, 0.948], [-1.249, 0.516, -0.014], [0.045, 1.039, -0.727], [0.054, 0.273, -2.28], [1.127, 0.064, -1.202], [1.142, -1.21, -0.33], [0.699, -2.394, -0.973], [1.015, -3.615, -0.249], [1.525, -3.499, 1.194], [1.73, -2.362, 1.56], [1.693, -1.049, 0.926], [-3.146, 2.939, 2.366], [-0.764, 4.646, 0.55], [-2.715, 0.7, 1.538], [-1.354, -0.556, 0.081], [0.186, 1.994, -1.026], [0.527, 0.904, -2.989], [-0.691, -0.532, -2.322], [1.938, 0.714, -1.382], [0.567, -2.643, -1.87], [0.819, -4.634, -0.462], [2.071, -2.29, 2.661], [1.865, -0.166, 1.373]],
 "forces": [[-9700.0, 2732.0, 9460.0], [10262.0, -1423.0, -7494.0], [-2112.0, 4081.0, 512.0], [-2750.0, -9179.0, -1520.0], [2475.0, 4856.0, 2648.0], [-3105.0, -4942.0, -2315.0], [1408.0, -557.0, 3755.0], [-3376.0, -418.0, 1079.0], [1160.0, 3126.0, -2610.0], [3552.0, -2932.0, 9727.0], [341.0, 3782.0, 3768.0], [-2734.0, -5957.0, -6486.0], [2695.0, 7411.0, 5728.0], [-2354.0, -6494.0, -2586.0], [2425.0, 3640.0, -1904.0], [222.0, -5279.0, -354.0], [2041.0, 2271.0, -1255.0], [-303.0, 66.0, -181.0], [137.0, 3078.0, 406.0], [-890.0, 162.0, -1275.0], [408.0, 752.0, -808.0], [1644.0, -382.0, 22.0], [-1730.0, -380.0, -7527.0], [-136.0, -535.0, -796.0], [-376.0, -146.0, -1384.0], [798.0, 2669.0, 1390.0]]}

Bond to hydrogen, length, relaxed length, force on H away from its neighbour:
O1–H15 1.159 0.956 -4674
O3–H16 1.156 0.959 -5291
C4–H17 1.269 1.088 -3260
C5–H18 1.081 1.087 -52
C6–H19 1.011 1.078 2808
C7–H20 1.060 1.079 552
C7–H21 1.098 1.081 -798
C8–H22 1.055 1.081 1025
C10–H23 0.940 1.080 7524
C11–H24 1.059 1.084 700
C13–H25 1.155 1.083 -1440
C14–H26 1.005 1.081 3101